**Bond strengths, calculated (gas phase, 298.15 K, machine-learned potential, ±2 kJ/mol)**

CC(C)c1cc2cccc(C(C)C)c2[nH]1:

{"bond": "C-C", "radicals_formed": "[CH3] + C[CH]c1cc2cccc(C(C)C)c2[nH]1", "bond_dissociation_enthalpy_kj_per_mol": 311}
{"bond": "C-C", "radicals_formed": "C[CH]C + CC(C)c1cccc2c[c][nH]c12", "bond_dissociation_enthalpy_kj_per_mol": 453}
{"bond": "C-C", "radicals_formed": "CC(C)c1cc2ccc[c]c2[nH]1 + C[CH]C", "bond_dissociation_enthalpy_kj_per_mol": 423}
{"bond": "C-C", "radicals_formed": "C[CH]c1cccc2cc(C(C)C)[nH]c12 + [CH3]", "bond_dissociation_enthalpy_kj_per_mol": 314}
{"bond": "C-H", "radicals_formed": "[CH2]C(C)c1cc2cccc(C(C)C)c2[nH]1 + [H]", "bond_dissociation_enthalpy_kj_per_mol": 425}
{"bond": "C-H", "radicals_formed": "C[C](C)c1cc2cccc(C(C)C)c2[nH]1 + [H]", "bond_dissociation_enthalpy_kj_per_mol": 347}
{"bond": "C-H", "radicals_formed": "CC(C)c1[c]c2cccc(C(C)C)c2[nH]1 + [H]", "bond_dissociation_enthalpy_kj_per_mol": 500}
{"bond": "C-H", "radicals_formed": "CC(C)c1cc2[c]ccc(C(C)C)c2[nH]1 + [H]", "bond_dissociation_enthalpy_kj_per_mol": 473}
{"bond": "C-H", "radicals_formed": "CC(C)c1cc2c[c]cc(C(C)C)c2[nH]1 + [H]", "bond_dissociation_enthalpy_kj_per_mol": 469}
{"bond": "C-H", "radicals_formed": "CC(C)c1cc2cc[c]c(C(C)C)c2[nH]1 + [H]", "bond_dissociation_enthalpy_kj_per_mol": 469}
{"bond": "C-H", "radicals_formed": "C[C](C)c1cccc2cc(C(C)C)[nH]c12 + [H]", "bond_dissociation_enthalpy_kj_per_mol": 363}
{"bond": "C-H", "radicals_formed": "[CH2]C(C)c1cccc2cc(C(C)C)[nH]c12 + [H]", "bond_dissociation_enthalpy_kj_per_mol": 418}
{"bond": "N-H", "radicals_formed": "CC(C)C1=Cc2cccc(C(C)C)c2[N]1 + [H]", "bond_dissociation_enthalpy_kj_per_mol": 374}

CC(C)c1cc2cccc(C(N)=O)c2[nH]1:

{"bond": "C-C", "radicals_formed": "[CH3] + C[CH]c1cc2cccc(C(N)=O)c2[nH]1", "bond_dissociation_enthalpy_kj_per_mol": 311}
{"bond": "C-C", "radicals_formed": "C[CH]C + NC(=O)c1cccc2c[c][nH]c12", "bond_dissociation_enthalpy_kj_per_mol": 457}
{"bond": "C-C", "radicals_formed": "CC(C)c1cc2ccc[c]c2[nH]1 + N[C]=O", "bond_dissociation_enthalpy_kj_per_mol": 448}
{"bond": "C-N", "radicals_formed": "CC(C)c1cc2cccc([C]=O)c2[nH]1 + [NH2]", "bond_dissociation_enthalpy_kj_per_mol": 414}
{"bond": "C-H", "radicals_formed": "[CH2]C(C)c1cc2cccc(C(N)=O)c2[nH]1 + [H]", "bond_dissociation_enthalpy_kj_per_mol": 426}
{"bond": "C-H", "radicals_formed": "C[C](C)c1cc2cccc(C(N)=O)c2[nH]1 + [H]", "bond_dissociation_enthalpy_kj_per_mol": 348}
{"bond": "C-H", "radicals_formed": "CC(C)c1[c]c2cccc(C(N)=O)c2[nH]1 + [H]", "bond_dissociation_enthalpy_kj_per_mol": 502}
{"bond": "C-H", "radicals_formed": "CC(C)c1cc2[c]ccc(C(N)=O)c2[nH]1 + [H]", "bond_dissociation_enthalpy_kj_per_mol": 472}
{"bond": "C-H", "radicals_formed": "CC(C)c1cc2c[c]cc(C(N)=O)c2[nH]1 + [H]", "bond_dissociation_enthalpy_kj_per_mol": 473}
{"bond": "C-H", "radicals_formed": "CC(C)c1cc2cc[c]c(C(N)=O)c2[nH]1 + [H]", "bond_dissociation_enthalpy_kj_per_mol": 465}
{"bond": "N-H", "radicals_formed": "CC(C)c1cc2cccc(C([NH])=O)c2[nH]1 + [H]", "bond_dissociation_enthalpy_kj_per_mol": 463}
{"bond": "N-H", "radicals_formed": "CC(C)C1=Cc2cccc(C(N)=O)c2[N]1 + [H]", "bond_dissociation_enthalpy_kj_per_mol": 383}

CC(C)c1cc2cccc(C=O)c2[nH]1:

{"bond": "C-C", "radicals_formed": "[CH3] + C[CH]c1cc2cccc(C=O)c2[nH]1", "bond_dissociation_enthalpy_kj_per_mol": 310}
{"bond": "C-C", "radicals_formed": "C[CH]C + O=Cc1cccc2c[c][nH]c12", "bond_dissociation_enthalpy_kj_per_mol": 458}
{"bond": "C-C", "radicals_formed": "CC(C)c1cc2ccc[c]c2[nH]1 + [CH]=O", "bond_dissociation_enthalpy_kj_per_mol": 442}
{"bond": "C-H", "radicals_formed": "[CH2]C(C)c1cc2cccc(C=O)c2[nH]1 + [H]", "bond_dissociation_enthalpy_kj_per_mol": 426}
{"bond": "C-H", "radicals_formed": "C[C](C)c1cc2cccc(C=O)c2[nH]1 + [H]", "bond_dissociation_enthalpy_kj_per_mol": 348}
{"bond": "C-H", "radicals_formed": "CC(C)c1[c]c2cccc(C=O)c2[nH]1 + [H]", "bond_dissociation_enthalpy_kj_per_mol": 502}
{"bond": "C-H", "radicals_formed": "CC(C)c1cc2[c]ccc(C=O)c2[nH]1 + [H]", "bond_dissociation_enthalpy_kj_per_mol": 472}
{"bond": "C-H", "radicals_formed": "CC(C)c1cc2c[c]cc(C=O)c2[nH]1 + [H]", "bond_dissociation_enthalpy_kj_per_mol": 474}
{"bond": "C-H", "radicals_formed": "CC(C)c1cc2cc[c]c(C=O)c2[nH]1 + [H]", "bond_dissociation_enthalpy_kj_per_mol": 476}
{"bond": "C-H", "radicals_formed": "CC(C)c1cc2cccc([C]=O)c2[nH]1 + [H]", "bond_dissociation_enthalpy_kj_per_mol": 385}
{"bond": "N-H", "radicals_formed": "CC(C)C1=Cc2cccc(C=O)c2[N]1 + [H]", "bond_dissociation_enthalpy_kj_per_mol": 406}

CC(C)c1cc2cccc(CN)c2[nH]1:

{"bond": "C-C", "radicals_formed": "[CH3] + C[CH]c1cc2cccc(CN)c2[nH]1", "bond_dissociation_enthalpy_kj_per_mol": 310}
{"bond": "C-C", "radicals_formed": "C[CH]C + NCc1cccc2c[c][nH]c12", "bond_dissociation_enthalpy_kj_per_mol": 454}
{"bond": "C-C", "radicals_formed": "CC(C)c1cc2ccc[c]c2[nH]1 + [CH2]N", "bond_dissociation_enthalpy_kj_per_mol": 416}
{"bond": "C-N", "radicals_formed": "[CH2]c1cccc2cc(C(C)C)[nH]c12 + [NH2]", "bond_dissociation_enthalpy_kj_per_mol": 316}
{"bond": "C-H", "radicals_formed": "[CH2]C(C)c1cc2cccc(CN)c2[nH]1 + [H]", "bond_dissociation_enthalpy_kj_per_mol": 426}
{"bond": "C-H", "radicals_formed": "C[C](C)c1cc2cccc(CN)c2[nH]1 + [H]", "bond_dissociation_enthalpy_kj_per_mol": 349}
{"bond": "C-H", "radicals_formed": "CC(C)c1[c]c2cccc(CN)c2[nH]1 + [H]", "bond_dissociation_enthalpy_kj_per_mol": 500}
{"bond": "C-H", "radicals_formed": "CC(C)c1cc2[c]ccc(CN)c2[nH]1 + [H]", "bond_dissociation_enthalpy_kj_per_mol": 473}
{"bond": "C-H", "radicals_formed": "CC(C)c1cc2c[c]cc(CN)c2[nH]1 + [H]", "bond_dissociation_enthalpy_kj_per_mol": 472}
{"bond": "C-H", "radicals_formed": "CC(C)c1cc2cc[c]c(CN)c2[nH]1 + [H]", "bond_dissociation_enthalpy_kj_per_mol": 472}
{"bond": "C-H", "radicals_formed": "CC(C)c1cc2cccc([CH]N)c2[nH]1 + [H]", "bond_dissociation_enthalpy_kj_per_mol": 351}
{"bond": "N-H", "radicals_formed": "CC(C)c1cc2cccc(C[NH])c2[nH]1 + [H]", "bond_dissociation_enthalpy_kj_per_mol": 421}
{"bond": "N-H", "radicals_formed": "CC(C)C1=Cc2cccc(CN)c2[N]1 + [H]", "bond_dissociation_enthalpy_kj_per_mol": 388}